Calculated positions (Å), a relaxed molecule. Atoms in the order of the SMILES, hydrogens last

atom,x (Å),y (Å),z (Å)
C1,1.823,0.493,-1.876
N2,0.999,-0.358,-1.036
C3,0.024,-1.067,-1.844
C4,0.333,0.437,-0.030
C5,1.208,1.134,1.023
C6,0.121,0.795,2.061
C7,-0.392,-0.331,1.112
B8,-1.935,-0.584,1.005
O9,-2.744,0.472,0.711
O10,-2.534,-1.803,1.186
H11,2.345,-0.116,-2.613
H12,1.228,1.249,-2.412
H13,2.564,1.007,-1.267
H14,-0.583,-1.713,-1.211
H15,0.537,-1.692,-2.574
H16,-0.648,-0.380,-2.383
H17,-0.363,1.161,-0.484
H18,2.111,0.547,1.194
H19,1.469,2.180,0.869
H20,-0.614,1.593,2.146
H21,0.443,0.496,3.056
H22,0.184,-1.241,1.301
H23,-3.667,0.212,0.670
H24,-1.907,-2.494,1.397

Bonds of each atom but hydrogen, with their lengths:
C1: N2 1.452, H11 1.089, H12 1.101, H13 1.088
N2: C1 1.452, C3 1.451, C4 1.445
C3: N2 1.451, H14 1.089, H15 1.089, H16 1.102
C4: N2 1.445, C5 1.536, C7 1.556, H17 1.102
C5: C4 1.536, C6 1.541, H18 1.091, H19 1.089
C6: C5 1.541, C7 1.559, H20 1.088, H21 1.088
C7: C4 1.556, C6 1.559, B8 1.567, H22 1.093
B8: C7 1.567, O9 1.362, O10 1.370
O9: B8 1.362, H23 0.960
O10: B8 1.370, H24 0.957

SMILES: CN(C)[C@@H]1CC[C@H]1B(O)O